Bond lengths and angles of C=CO[C@@H](/C=C/C1CCC1)c1ccco1, calculated (isolated molecules, atoms numbered as in the SMILES, hydrogens last)

bond: length (Å)
C1=C2: 1.334
C2-O3: 1.355
O3-C4: 1.430
C4-C5: 1.497
C5=C6: 1.332
C6-C7: 1.484
C7-C8: 1.551
C8-C9: 1.543
C9-C10: 1.543
C4-C11: 1.492
C11:C12: 1.357
C12:C13: 1.432
C13:C14: 1.354
C14:O15: 1.359
C10-C7: 1.550
O15:C11: 1.361

angle: value (degrees)
C1-C2-O3: 128.7
C2-O3-C4: 117.6
O3-C4-C5: 106.2
O3-C4-C11: 111.6
C5-C4-C11: 111.2
C4-C5-C6: 123.4
C5-C6-C7: 124.7
C6-C7-C8: 118.6
C6-C7-C10: 118.8
C8-C7-C10: 87.5
C7-C8-C9: 88.5
C8-C9-C10: 88.0
C9-C10-C7: 88.5
C4-C11-C12: 133.2